Computed deprotonation enthalpies of C=CC(F)NC=CCF (isolated molecules, 298.15 K, ±2 kJ/mol)

ion formed	atom	deprotonation enthalpy (kJ/mol)
C=CC(F)[N-]C=CCF	N	1475.3